## Reaction energies (calculated, isolated molecules, 298.15 K, from a machine-learned potential, ±2 kJ/mol)

| reaction | type | reaction enthalpy (kJ/mol) | Gibbs energy of reaction (kJ/mol) |
| --- | --- | --- | --- |
| OCC1CCC1B(O)O ⇌ O=CC1CCC1B(O)O + hydrogen, [H][H] | loss of hydrogen from the alcohol | 76.7 | 39.7 |
| OCCC1CCC1Br + hydrogen, [H][H] ⇌ CC(Br)C(C)CCO | opening of the four-membered ring with hydrogen | -136.2 | -105.6 |
| mercaptocyclobutane, SC1CCC1 + chlorine, ClCl ⇌ SC1(Cl)CCC1 + hydrogen chloride, Cl | chlorination of a saturated carbon | -126.6 | -123.3 |
| silylcyclobutane, [SiH3]C1CCC1 + chlorine, ClCl ⇌ [SiH3]C1(Cl)CCC1 + hydrogen chloride, Cl | chlorination of a saturated carbon | -135.1 | -131.8 |
| 2-cyclobutylfuran, c1coc(C2CCC2)c1 + chlorine, ClCl ⇌ ClC1(c2ccco2)CCC1 + hydrogen chloride, Cl | chlorination of a saturated carbon | -124.8 | -121.7 |
| 2-cyclobutylthiophene, c1csc(C2CCC2)c1 + chlorine, ClCl ⇌ ClC1CCC1c1cccs1 + hydrogen chloride, Cl | chlorination of a saturated carbon | -135.7 | -133.3 |
| C#CC1CCC(Br)C1 + chlorine, ClCl ⇌ C#CC1CCC(Cl)(Br)C1 + hydrogen chloride, Cl | chlorination of a saturated carbon | -115.8 | -112.5 |
| C#CC1CCC(C#C)C1 + hydrogen, [H][H] ⇌ C#CC1CCC(C=C)C1 | hydrogenation of the C#C bond to C=C | -168.5 | -131.5 |
| C#CC1CCC(C#N)C1 + hydrogen, [H][H] ⇌ C=CC1CCC(C#N)C1 | hydrogenation of the C#C bond to C=C | -169.5 | -134.1 |
| C#CC1CCC(C)C1 + chlorine, ClCl ⇌ C#CC1(Cl)CCC(C)C1 + hydrogen chloride, Cl | chlorination of a saturated carbon | -125.4 | -122.4 |
| C#CC1CCC(C=O)C1 + hydrogen cyanide, C#N ⇌ C#CC1CCC(C(O)C#N)C1 | addition of hydrogen cyanide to the carbonyl group | -58.5 | -11.4 |
| C#CC1CCC(CN)C1 + chlorine, ClCl ⇌ C#CC1CCC(C(N)Cl)C1 + hydrogen chloride, Cl | chlorination of a saturated carbon | -155.2 | -151.6 |